# Torsional energies (computed, isolated molecules, the rest relaxed at each angle, atoms numbered as in the SMILES, hydrogens last, from a machine-learned potential, ±0.4 kJ/mol)

## NC(=O)[C@@H]1CC[C@@H]1Br

{"n1_c2_c4_c5_angle_degrees": 0, "relative_energy_kj_per_mol": 17.7}
{"n1_c2_c4_c5_angle_degrees": 60, "relative_energy_kj_per_mol": 12.2}
{"n1_c2_c4_c5_angle_degrees": 120, "relative_energy_kj_per_mol": 9.8}
{"n1_c2_c4_c5_angle_degrees": 180, "relative_energy_kj_per_mol": 0.7}
{"n1_c2_c4_c5_angle_degrees": 240, "relative_energy_kj_per_mol": 9.0}
{"n1_c2_c4_c5_angle_degrees": 300, "relative_energy_kj_per_mol": 26.9}

## CC#CCC(=N)c1ccc(F)cc1

{"c4_c5_c7_c8_angle_degrees": 0, "relative_energy_kj_per_mol": 0.0}
{"c4_c5_c7_c8_angle_degrees": 60, "relative_energy_kj_per_mol": 12.7}
{"c4_c5_c7_c8_angle_degrees": 120, "relative_energy_kj_per_mol": 12.7}
{"c4_c5_c7_c8_angle_degrees": 180, "relative_energy_kj_per_mol": 0.0}
{"c4_c5_c7_c8_angle_degrees": 240, "relative_energy_kj_per_mol": 12.7}
{"c4_c5_c7_c8_angle_degrees": 300, "relative_energy_kj_per_mol": 12.7}

## C=C(C)[C@@H](C)Br

{"c1_c2_c4_c5_angle_degrees": 0, "relative_energy_kj_per_mol": 1.5}
{"c1_c2_c4_c5_angle_degrees": 60, "relative_energy_kj_per_mol": 18.7}
{"c1_c2_c4_c5_angle_degrees": 120, "relative_energy_kj_per_mol": 0.0}
{"c1_c2_c4_c5_angle_degrees": 180, "relative_energy_kj_per_mol": 17.7}
{"c1_c2_c4_c5_angle_degrees": 240, "relative_energy_kj_per_mol": 8.9}
{"c1_c2_c4_c5_angle_degrees": 300, "relative_energy_kj_per_mol": 11.2}

## C[C@@H](Cl)CC=O

{"c2_c4_c5_o6_angle_degrees": 0, "relative_energy_kj_per_mol": 4.4}
{"c2_c4_c5_o6_angle_degrees": 60, "relative_energy_kj_per_mol": 4.6}
{"c2_c4_c5_o6_angle_degrees": 120, "relative_energy_kj_per_mol": 0.0}
{"c2_c4_c5_o6_angle_degrees": 180, "relative_energy_kj_per_mol": 3.2}
{"c2_c4_c5_o6_angle_degrees": 240, "relative_energy_kj_per_mol": 5.6}
{"c2_c4_c5_o6_angle_degrees": 300, "relative_energy_kj_per_mol": 15.8}

## CSC1=NOCC1

{"c1_s2_c3_n4_angle_degrees": 0, "relative_energy_kj_per_mol": 0.0}
{"c1_s2_c3_n4_angle_degrees": 60, "relative_energy_kj_per_mol": 18.4}
{"c1_s2_c3_n4_angle_degrees": 120, "relative_energy_kj_per_mol": 17.4}
{"c1_s2_c3_n4_angle_degrees": 180, "relative_energy_kj_per_mol": 17.5}
{"c1_s2_c3_n4_angle_degrees": 240, "relative_energy_kj_per_mol": 17.4}
{"c1_s2_c3_n4_angle_degrees": 300, "relative_energy_kj_per_mol": 18.4}

## C#CC[C@@H]1CCC=C[C@@H]1c1ccc(C)cc1

{"c8_c9_c10_c11_angle_degrees": 0, "relative_energy_kj_per_mol": 15.4}
{"c8_c9_c10_c11_angle_degrees": 60, "relative_energy_kj_per_mol": 22.7}
{"c8_c9_c10_c11_angle_degrees": 120, "relative_energy_kj_per_mol": 3.5}
{"c8_c9_c10_c11_angle_degrees": 180, "relative_energy_kj_per_mol": 17.2}
{"c8_c9_c10_c11_angle_degrees": 240, "relative_energy_kj_per_mol": 23.4}
{"c8_c9_c10_c11_angle_degrees": 300, "relative_energy_kj_per_mol": 3.6}